Calculated electron affinities of radicals (isolated molecules, 298.15 K, machine-learned potential, ±0.02 eV)

| radical | anion | electron affinity (eV) |
| --- | --- | --- |
| CC(=O)N[O] | CC(=O)N[O-] | 1.565 |
| CCC(=O)N[O] | CCC(=O)N[O-] | 1.579 |
| CC(C)CC(=O)N[O] | CC(C)CC(=O)N[O-] | 1.661 |
| C=C(C)CC(=O)N[O] | C=C(C)CC(=O)N[O-] | 1.729 |
| COCCC(=O)N[O] | COCCC(=O)N[O-] | 1.743 |
| CC#CCC(=O)N[O] | CC#CCC(=O)N[O-] | 1.743 |
| C[CH]C(=O)NO | C[CH-]C(=O)NO | 1.801 |
| CP(C)CC(=O)N[O] | CP(C)CC(=O)N[O-] | 1.835 |
| CC(=O)CCC(=O)N[O] | CC(=O)CCC(=O)N[O-] | 1.890 |
| COC(=O)CC(=O)N[O] | COC(=O)CC(=O)N[O-] | 1.894 |
| CC(=O)N[CH]C(=O)NO | CC(=O)N[CH-]C(=O)NO | 1.947 |
| [N-]=[N+]=N[CH]C(=O)NCS | [N-]=[N+]=N[CH-]C(=O)NCS | 1.950 |
| CC(C)[CH]C(=O)NO | CC(C)[CH-]C(=O)NO | 1.973 |
| C=C(C)[CH]C(=O)NO | C=C(C)[CH-]C(=O)NO | 2.018 |
| [CH2]C(=O)NO | [CH2-]C(=O)NO | 2.033 |
| CC#C[CH]C(=O)NO | CC#C[CH-]C(=O)NO | 2.097 |
| COC[CH]C(=O)NO | COC[CH-]C(=O)NO | 2.243 |
| CP(C)[CH]C(=O)NO | CP(C)[CH-]C(=O)NO | 2.267 |
| CC(=O)NCC(=O)N[O] | CC(=O)NCC(=O)N[O-] | 2.293 |
| CC(=O)C[CH]C(=O)NO | CC(=O)C[CH-]C(=O)NO | 2.313 |
| [CH2]C(=O)NCC(=O)NO | [CH2-]C(=O)NCC(=O)NO | 2.322 |
| CC(=O)[N]O | CC(=O)[N-]O | 2.356 |
| CCC(=O)[N]O | CCC(=O)[N-]O | 2.364 |
| CS(=O)(=O)CC(=O)N[O] | CS(=O)(=O)CC(=O)N[O-] | 2.424 |
| CC(C)CC(=O)[N]O | CC(C)CC(=O)[N-]O | 2.448 |
| COCCC(=O)[N]O | COCCC(=O)[N-]O | 2.488 |
| C=C(C)CC(=O)[N]O | C=C(C)CC(=O)[N-]O | 2.521 |
| CC#CCC(=O)[N]O | CC#CCC(=O)[N-]O | 2.544 |
| CP(C)CC(=O)[N]O | CP(C)CC(=O)[N-]O | 2.558 |
| CC(=O)CCC(=O)[N]O | CC(=O)CCC(=O)[N-]O | 2.601 |
| CC(=O)[CH]CC(=O)NO | CC(=O)[CH-]CC(=O)NO | 2.661 |
| [N-]=[N+]=NCC(=O)NC[S] | [N-]=[N+]=NCC(=O)NC[S-] | 2.696 |
| COC(=O)CC(=O)[N]O | COC(=O)CC(=O)[N-]O | 2.699 |
| [CH2]C(=O)CCC(=O)NO | [CH2-]C(=O)CCC(=O)NO | 2.700 |
| [CH2]S(=O)(=O)CC(=O)NO | [CH2-]S(=O)(=O)CC(=O)NO | 2.873 |
| CC(=O)NCC(=O)[N]O | CC(=O)NCC(=O)[N-]O | 2.881 |
| COC(=O)[CH]C(=O)NO | COC(=O)[CH-]C(=O)NO | 2.937 |
| CS(=O)(=O)CC(=O)[N]O | CS(=O)(=O)CC(=O)[N-]O | 3.151 |
| CS(=O)(=O)[CH]C(=O)NO | CS(=O)(=O)[CH-]C(=O)NO | 3.245 |
| [N-]=[N+]=NCC(=O)[N]CS | [N-]=[N+]=NCC(=O)[N-]CS | 3.448 |
| CC(=O)[N]CC(=O)NO | CC(=O)[N-]CC(=O)NO | 3.514 |